A relaxed molecule: computed positions (Å); atoms in the order of the SMILES, hydrogens last

atom,x (Å),y (Å),z (Å)
C1,2.802,0.105,4.320
C2,2.097,0.078,3.045
C3,1.501,0.058,1.994
C4,0.803,0.034,0.762
C5,-0.542,-0.023,0.460
C6,-0.588,-0.015,-0.946
C7,-1.819,-0.066,-1.757
O8,-2.922,-0.111,-1.269
O9,-1.578,-0.059,-3.070
C10,-2.755,-0.116,-3.880
N11,0.630,0.042,-1.488
N12,1.448,0.071,-0.438
H13,3.338,1.044,4.445
H14,2.098,0.001,5.143
H15,3.520,-0.711,4.380
H16,-1.370,-0.063,1.142
H17,-3.314,-1.024,-3.672
H18,-2.400,-0.108,-4.904
H19,-3.390,0.744,-3.686
H20,2.441,0.116,-0.583

Bonds of each atom but hydrogen, with their lengths:
C1: C2 1.457, H13 1.088, H14 1.088, H15 1.089
C2: C1 1.457, C3 1.208
C3: C2 1.208, C4 1.416
C4: C3 1.416, C5 1.380, N12 1.363
C5: C4 1.380, C6 1.407, H16 1.073
C6: C5 1.407, C7 1.475, N11 1.334
C7: C6 1.475, O8 1.207, O9 1.335
O8: C7 1.207
O9: C7 1.335, C10 1.430
C10: O9 1.430, H17 1.086, H18 1.084, H19 1.086
N11: C6 1.334, N12 1.331
N12: C4 1.363, N11 1.331, H20 1.005

Double bond: C7=O8
Triple bond: C2#C3
Aromatic bonds: C4:C5, C4:N12, C5:C6, C6:N11, N11:N12

SMILES: CC#Cc1cc(C(=O)OC)n[nH]1